## Conformers, computed (isolated molecules, atoms numbered as in the SMILES, hydrogens last, ±0.1 kcal/mol)

### NC(=O)C/C=N/CBr

conformer: shape | energy above the lowest (kcal/mol)
- 1: H9-N1-C2-O3 -4°; N1-C2-C4-C5 -15°; C2-C4-C5-N6 7°; C5-N6-C7-Br8 -111°; hydrogen bond N1-H···N6 1.99 Å | 0.00
- 2: H9-N1-C2-O3 -2°; N1-C2-C4-C5 43°; C2-C4-C5-N6 -87°; C5-N6-C7-Br8 -109° | 0.09
- 3: H9-N1-C2-O3 8°; N1-C2-C4-C5 26°; C2-C4-C5-N6 -23°; C5-N6-C7-Br8 -115°; hydrogen bond N1-H···N6 2.00 Å | 0.11
- 4: H9-N1-C2-O3 -175°; N1-C2-C4-C5 -143°; C2-C4-C5-N6 131°; C5-N6-C7-Br8 -111° | 1.24
- 5: H9-N1-C2-O3 -4°; N1-C2-C4-C5 -128°; C2-C4-C5-N6 131°; C5-N6-C7-Br8 114° | 1.31

### NC(=O)C/C=N\CBr

- 1: H9-N1-C2-O3 168°; N1-C2-C4-C5 92°; C2-C4-C5-N6 -127°; C5-N6-C7-Br8 79° | 0.00
- 2: H9-N1-C2-O3 -7°; N1-C2-C4-C5 157°; C2-C4-C5-N6 -157°; C5-N6-C7-Br8 -69° | 1.44
- 3: H9-N1-C2-O3 -3°; N1-C2-C4-C5 -169°; C2-C4-C5-N6 -170°; C5-N6-C7-Br8 -76° | 1.55

### CC(C)c1ncnc2ccccc12

conformer: shape; energy above the lowest (kcal/mol)
- 1: C1-C2-C4-N5 28°; 0.00
- 2: C1-C2-C4-N5 116°; 2.31

### C#Cc1cc(S)cc(CN)n1

conformer: shape | energy above the lowest (kcal/mol)
- 1: C4-C5-S6-H14 2°; C7-C8-C9-N10 132°; C8-C9-N10-H18 52° | 0.00
- 2: C4-C5-S6-H14 -179°; C7-C8-C9-N10 -20°; C8-C9-N10-H18 168° | 0.08
- 3: C4-C5-S6-H14 2°; C7-C8-C9-N10 -19°; C8-C9-N10-H18 -75° | 0.17
- 4: C4-C5-S6-H14 -1°; C7-C8-C9-N10 -178°; C8-C9-N10-H18 -55° | 0.54
- 5: C4-C5-S6-H14 -180°; C7-C8-C9-N10 179°; C8-C9-N10-H18 55° | 0.59

### CC(=O)[C@H]1C[C@H]1/C=C/CC(=O)O

- 1: C1-C2-C4-C5 165°; C5-C6-C7-C8 -149°; C7-C8-C9-C10 128°; C8-C9-C10-O11 8°; C9-C10-O12-H24 -179° | 0.00
- 2: C1-C2-C4-C5 164°; C5-C6-C7-C8 -149°; C7-C8-C9-C10 -129°; C8-C9-C10-O11 -16°; C9-C10-O12-H24 178° | 0.16
- 3: C1-C2-C4-C5 157°; C5-C6-C7-C8 -30°; C7-C8-C9-C10 -113°; C8-C9-C10-O11 -150°; C9-C10-O12-H24 -3°; hydrogen bond O12-H···O3 1.95 Å | 1.23
- 4: C1-C2-C4-C5 150°; C5-C6-C7-C8 169°; C7-C8-C9-C10 102°; C8-C9-C10-O11 132°; C9-C10-O12-H24 4°; hydrogen bond O12-H···O3 2.15 Å | 2.51
- 5: C1-C2-C4-C5 168°; C5-C6-C7-C8 -20°; C7-C8-C9-C10 -41°; C8-C9-C10-O11 140°; C9-C10-O12-H24 8°; hydrogen bond O12-H···O3 2.02 Å | 3.20